Calculated vibrations of COC(=O)c1cocc1C(F)(F)F, C7H5F3O3 (isolated molecules, harmonic)

Frequencies (harmonic, cm-1): 38, 66, 99, 120, 149, 156, 186, 239, 303, 333, 362, 405, 440, 524, 555, 617, 622, 687, 751, 770, 818, 835, 865, 898, 991, 1066, 1090, 1167, 1186, 1192, 1199, 1217, 1234, 1246, 1340, 1365, 1446, 1481, 1497, 1507, 1601, 1643, 1783, 3069, 3153, 3187, 3296, 3301
Zero-point energy: 74.5 kcal/mol
Entropy at 298.15 K (vibrations below 60 cm^-1 counted as 60): 448.1 J/(mol K)
Rotational constants (GHz): 1.035, 0.769, 0.479